Conformers, calculated (isolated molecules, atoms numbered as in the SMILES, hydrogens last, ±0.004 eV)

NCc1cccc(/C=C\C[N+](=O)[O-])c1

conformer	shape	ΔE (eV)
1	H15-N1-C2-C3 -55°; N1-C2-C3-C4 117°; C6-C7-C8-C9 -135°; C8-C9-C10-N11 -109°; C9-C10-N11-O12 116°	0.000
2	H15-N1-C2-C3 66°; N1-C2-C3-C4 44°; C6-C7-C8-C9 141°; C8-C9-C10-N11 112°; C9-C10-N11-O12 -100°	0.014
3	H15-N1-C2-C3 -68°; N1-C2-C3-C4 -41°; C6-C7-C8-C9 137°; C8-C9-C10-N11 112°; C9-C10-N11-O12 -105°	0.015
4	H15-N1-C2-C3 -57°; N1-C2-C3-C4 84°; C6-C7-C8-C9 139°; C8-C9-C10-N11 113°; C9-C10-N11-O12 81°	0.026
5	H15-N1-C2-C3 177°; N1-C2-C3-C4 -48°; C6-C7-C8-C9 42°; C8-C9-C10-N11 -112°; C9-C10-N11-O12 -78°	0.031

COc1ccccc1[C@@H](C)/C=C\Oc1sccc1S(=O)(=O)CO

conformer	shape	ΔE (eV)
1	C1-O2-C3-C4 -11°; C7-C8-C9-C10 -90°; C8-C9-C11-C12 69°; C11-C12-O13-C14 163°; C12-O13-C14-S15 -17°	0.000
2	C1-O2-C3-C4 2°; C7-C8-C9-C10 108°; C8-C9-C11-C12 75°; C11-C12-O13-C14 124°; C12-O13-C14-S15 -25°	0.072
3	C1-O2-C3-C4 0°; C7-C8-C9-C10 -22°; C8-C9-C11-C12 12°; C11-C12-O13-C14 127°; C12-O13-C14-S15 -11°	0.150
4	C1-O2-C3-C4 8°; C7-C8-C9-C10 -53°; C8-C9-C11-C12 109°; C11-C12-O13-C14 160°; C12-O13-C14-S15 -23°	0.157

C#Cc1cccc(CCNC(C)=O)c1

conformer	shape	ΔE (eV)
1	C6-C7-C8-C9 82°; C7-C8-C9-N10 58°; C8-C9-N10-C11 74°; C9-N10-C11-C12 -172°	0.000
2	C6-C7-C8-C9 97°; C7-C8-C9-N10 -58°; C8-C9-N10-C11 -77°; C9-N10-C11-C12 175°	0.006
3	C6-C7-C8-C9 82°; C7-C8-C9-N10 -174°; C8-C9-N10-C11 79°; C9-N10-C11-C12 -180°	0.034
4	C6-C7-C8-C9 -96°; C7-C8-C9-N10 -177°; C8-C9-N10-C11 79°; C9-N10-C11-C12 -179°	0.045

C=CCCC[C@@H](F)Cl

conformer	shape	ΔE (eV)
1	C1-C2-C3-C4 -122°; C2-C3-C4-C5 57°; C3-C4-C5-C6 58°; C4-C5-C6-F7 57°	0.000
2	C1-C2-C3-C4 -120°; C2-C3-C4-C5 65°; C3-C4-C5-C6 178°; C4-C5-C6-F7 62°	0.000
3	C1-C2-C3-C4 120°; C2-C3-C4-C5 -64°; C3-C4-C5-C6 -180°; C4-C5-C6-F7 -57°	0.003
4	C1-C2-C3-C4 117°; C2-C3-C4-C5 180°; C3-C4-C5-C6 180°; C4-C5-C6-F7 63°	0.003
5	C1-C2-C3-C4 118°; C2-C3-C4-C5 179°; C3-C4-C5-C6 -177°; C4-C5-C6-F7 175°	0.006

18
C=CCCC[C@@H](F)Cl conformer 1, 0.000 eV
C -1.140 -0.884 1.993
C -0.389 -1.395 1.018
C 0.911 -0.817 0.554
C 0.906 -0.474 -0.939
C -0.196 0.498 -1.355
C -0.123 1.807 -0.614
F 1.105 2.384 -0.795
Cl -1.361 2.938 -1.203
H -2.073 -1.341 2.286
H -0.831 0.003 2.531
H -0.731 -2.287 0.502
H 1.151 0.067 1.149
H 1.713 -1.537 0.733
H 0.779 -1.392 -1.515
H 1.876 -0.060 -1.214
H -1.180 0.070 -1.162
H -0.130 0.710 -2.422
H -0.288 1.709 0.455

18
C=CCCC[C@@H](F)Cl conformer 2, 0.000 eV
C 0.527 -1.568 -2.237
C 0.109 -1.701 -0.980
C -1.067 -0.985 -0.393
C -0.683 -0.101 0.795
C 0.229 1.048 0.384
C 0.559 1.941 1.548
F 1.244 1.239 2.502
Cl 1.570 3.312 1.040
H 1.387 -2.108 -2.608
H 0.014 -0.913 -2.930
H 0.650 -2.363 -0.310
H -1.804 -1.717 -0.058
H -1.545 -0.378 -1.166
H -0.186 -0.706 1.555
H -1.591 0.299 1.252
H 1.162 0.675 -0.038
H -0.254 1.658 -0.381
H -0.321 2.368 2.024

18
C=CCCC[C@@H](F)Cl conformer 3, 0.003 eV
C 1.198 -2.255 1.149
C 1.106 -0.938 1.329
C 1.444 0.089 0.294
C 0.256 0.985 -0.063
C -0.870 0.199 -0.716
C -2.067 1.034 -1.093
F -2.562 1.677 0.009
Cl -1.665 2.264 -2.318
H 0.938 -2.952 1.933
H 1.545 -2.667 0.211
H 0.752 -0.559 2.283
H 2.254 0.721 0.665
H 1.814 -0.410 -0.605
H 0.589 1.774 -0.737
H -0.118 1.473 0.839
H -1.228 -0.580 -0.039
H -0.513 -0.299 -1.620
H -2.873 0.444 -1.520

18
C=CCCC[C@@H](F)Cl conformer 4, 0.003 eV
C -0.031 -2.287 2.353
C 0.037 -2.023 1.050
C -0.659 -0.879 0.383
C 0.326 0.105 -0.244
C -0.389 1.261 -0.932
C 0.583 2.233 -1.545
F 1.304 1.615 -2.530
Cl -0.263 3.619 -2.267
H -0.628 -1.675 3.018
H 0.502 -3.119 2.789
H 0.647 -2.654 0.412
H -1.322 -1.258 -0.400
H -1.288 -0.361 1.110
H 0.957 -0.416 -0.965
H 0.988 0.493 0.534
H -1.005 1.807 -0.215
H -1.048 0.898 -1.722
H 1.290 2.641 -0.827

N#C/C=C/c1nnc(OC(F)(F)F)o1

conformer	shape	ΔE (eV)
1	C3-C4-C5-N6 -180°; N7-C8-O9-C10 0°; C8-O9-C10-F11 61°	0.000
2	C3-C4-C5-N6 0°; N7-C8-O9-C10 0°; C8-O9-C10-F11 180°	0.036
3	C3-C4-C5-N6 180°; N7-C8-O9-C10 -180°; C8-O9-C10-F11 -61°	0.082
4	C3-C4-C5-N6 0°; N7-C8-O9-C10 179°; C8-O9-C10-F11 61°	0.119

16
N#C/C=C/c1nnc(OC(F)(F)F)o1 conformer 1, 0.000 eV
N 0.264 1.115 5.321
C 0.210 0.793 4.209
C 0.144 0.377 2.846
C 0.085 1.269 1.846
C 0.016 0.886 0.459
N -0.043 1.668 -0.567
N -0.096 0.841 -1.697
C -0.062 -0.350 -1.221
O -0.085 -1.537 -1.832
C -0.153 -1.544 -3.212
F 0.894 -0.951 -3.748
F -0.163 -2.811 -3.560
F -1.252 -0.961 -3.643
O 0.009 -0.439 0.113
H 0.146 -0.687 2.656
H 0.086 2.332 2.031

16
N#C/C=C/c1nnc(OC(F)(F)F)o1 conformer 2, 0.036 eV
N -0.693 4.768 2.795
C -0.808 3.823 2.135
C -0.967 2.665 1.319
C 0.026 1.778 1.166
C -0.136 0.604 0.337
N -1.162 0.221 -0.346
N -0.801 -0.979 -0.971
C 0.408 -1.184 -0.591
O 1.255 -2.177 -0.874
C 0.811 -3.175 -1.719
F 1.815 -4.013 -1.839
F 0.494 -2.698 -2.905
F -0.228 -3.807 -1.213
O 0.921 -0.258 0.226
H -1.918 2.524 0.825
H 0.981 1.908 1.654

16
N#C/C=C/c1nnc(OC(F)(F)F)o1 conformer 3, 0.082 eV
N -3.610 3.245 -1.090
C -2.774 2.491 -0.816
C -1.741 1.561 -0.497
C -1.501 1.190 0.769
C -0.466 0.254 1.128
N -0.155 -0.162 2.309
N 0.910 -1.057 2.155
C 1.125 -1.083 0.891
O 2.070 -1.823 0.303
C 2.218 -1.769 -1.062
F 1.121 -2.168 -1.686
F 2.512 -0.547 -1.472
F 3.205 -2.578 -1.357
O 0.322 -0.300 0.152
H -1.160 1.169 -1.320
H -2.077 1.577 1.596

16
N#C/C=C/c1nnc(OC(F)(F)F)o1 conformer 4, 0.119 eV
N -1.778 4.920 -0.617
C -1.041 4.035 -0.492
C -0.119 2.958 -0.340
C -0.538 1.691 -0.214
C 0.402 0.603 -0.062
N 1.692 0.632 -0.024
N 2.122 -0.687 0.140
C 1.039 -1.375 0.183
O 0.998 -2.704 0.329
C -0.218 -3.341 0.381
F -0.906 -3.169 -0.734
F 0.043 -4.616 0.539
F -0.948 -2.914 1.397
O -0.096 -0.668 0.066
H 0.936 3.198 -0.330
H -1.588 1.439 -0.223

N#C/C=C\c1nnc(OC(F)(F)F)o1

conformer	shape	ΔE (eV)
1	C3-C4-C5-N6 180°; N7-C8-O9-C10 0°; C8-O9-C10-F11 61°	0.000
2	C3-C4-C5-N6 180°; N7-C8-O9-C10 -178°; C8-O9-C10-F11 179°	0.062
3	C3-C4-C5-N6 0°; N7-C8-O9-C10 -1°; C8-O9-C10-F11 61°	0.089
4	C3-C4-C5-N6 0°; N7-C8-O9-C10 179°; C8-O9-C10-F11 62°	0.172

16
N#C/C=C\c1nnc(OC(F)(F)F)o1 conformer 1, 0.000 eV
N -2.369 2.214 -1.629
C -1.304 2.541 -1.311
C -0.007 3.012 -0.945
C 0.941 2.276 -0.344
C 0.850 0.894 0.051
N 1.784 0.208 0.627
N 1.269 -1.076 0.827
C 0.078 -1.020 0.348
O -0.875 -1.949 0.267
C -0.592 -3.202 0.775
F -0.326 -3.151 2.064
F -1.676 -3.918 0.581
F 0.420 -3.761 0.144
O -0.284 0.163 -0.161
H 0.200 4.044 -1.185
H 1.894 2.727 -0.110

16
N#C/C=C\c1nnc(OC(F)(F)F)o1 conformer 2, 0.062 eV
N -0.140 -2.830 0.650
C -0.617 -2.014 1.319
C -1.223 -1.047 2.177
C -1.213 0.279 1.968
C -0.604 0.974 0.863
N -0.605 2.252 0.665
N 0.095 2.476 -0.521
C 0.446 1.304 -0.913
O 1.150 1.056 -2.020
C 1.440 -0.250 -2.354
F 2.112 -0.194 -3.479
F 2.179 -0.832 -1.429
F 0.341 -0.958 -2.533
O 0.060 0.295 -0.120
H -1.719 -1.442 3.052
H -1.701 0.933 2.675

16
N#C/C=C\c1nnc(OC(F)(F)F)o1 conformer 3, 0.089 eV
N 4.012 1.661 0.102
C 3.224 1.557 -0.740
C 2.326 1.477 -1.845
C 1.093 0.949 -1.806
C 0.463 0.371 -0.641
N 0.900 0.225 0.565
N -0.124 -0.399 1.287
C -1.068 -0.560 0.431
O -2.282 -1.100 0.563
C -2.630 -1.597 1.804
F -2.624 -0.652 2.721
F -1.825 -2.570 2.177
F -3.850 -2.067 1.669
O -0.810 -0.117 -0.803
H 2.695 1.881 -2.776
H 0.498 0.942 -2.707

16
N#C/C=C\c1nnc(OC(F)(F)F)o1 conformer 4, 0.172 eV
N 1.298 -0.025 4.340
C 1.246 0.671 3.416
C 1.230 1.608 2.341
C 0.780 1.360 1.102
C 0.231 0.105 0.643
N 0.040 -1.011 1.262
N -0.526 -1.893 0.338
C -0.617 -1.211 -0.745
O -1.114 -1.687 -1.894
C -1.184 -0.866 -2.991
F 0.014 -0.454 -3.369
F -1.721 -1.580 -3.950
F -1.939 0.195 -2.759
O -0.173 0.051 -0.670
H 1.619 2.589 2.572
H 0.817 2.148 0.364